**Geometry and vibrations, computed (isolated molecules, Å, at the energy minimum)**

**CC[C@@H]1CCNC[C@H]1C(=O)[C@@H]1CCCN1/C=N\O, C13H23N3O2**

Vibrational wavenumbers, cm⁻¹: 24, 50, 58, 68, 78, 85, 108, 137, 152, 158, 195, 225, 238, 242, 273, 300, 332, 342, 355, 376, 383, 429, 469, 485, 543, 559, 572, 579, 686, 746, 769, 787, 807, 824, 847, 878, 887, 894, 909, 913, 924, 933, 945, 957, 990, 1006, 1008, 1033, 1047, 1063, 1075, 1081, 1115, 1125, 1142, 1166, 1176, 1198, 1199, 1202, 1232, 1264, 1268, 1284, 1292, 1309, 1311, 1315, 1332, 1338, 1355, 1357, 1360, 1361, 1373, 1383, 1394, 1398, 1398, 1409, 1417, 1420, 1482, 1487, 1489, 1497, 1498, 1499, 1504, 1508, 1515, 1531, 1725, 1763, 2998, 2999, 3007, 3027, 3029, 3031, 3039, 3040, 3061, 3062, 3067, 3076, 3084, 3090, 3112, 3112, 3114, 3118, 3120, 3129, 3187, 3507, 3850
Zero-point energy: 951 kJ/mol
Entropy at 298.15 K (vibrations below 60 cm^-1 counted as 60): 575.9 J/(mol K)
Rotational constants (GHz): 0.617, 0.314, 0.233

41
CC[C@@H]1CCNC[C@H]1C(=O)[C@@H]1CCCN1/C=N\O
C 0.720 -0.821 3.628
C 0.108 -0.258 2.352
C 1.118 0.428 1.433
C 1.752 1.652 2.089
C 2.703 2.372 1.140
N 2.091 2.745 -0.130
C 1.479 1.601 -0.782
C 0.471 0.836 0.105
C -0.020 -0.363 -0.678
O 0.616 -1.393 -0.741
C -1.362 -0.217 -1.389
C -2.501 -0.455 -0.390
C -2.607 -1.978 -0.364
C -2.377 -2.367 -1.821
N -1.584 -1.261 -2.377
C -0.725 -1.547 -3.402
N 0.087 -0.806 -4.060
O 0.060 0.540 -3.599
H 1.537 -1.504 3.392
H 1.115 -0.035 4.269
H -0.021 -1.373 4.204
H -0.367 -1.075 1.804
H -0.682 0.457 2.604
H 1.908 -0.292 1.194
H 0.959 2.342 2.400
H 2.292 1.360 2.991
H 3.550 1.719 0.913
H 3.106 3.271 1.606
H 1.390 3.458 0.030
H 0.994 1.930 -1.699
H 2.272 0.904 -1.066
H -0.376 1.503 0.304
H -1.413 0.773 -1.835
H -3.415 -0.012 -0.784
H -2.300 -0.019 0.587
H -1.815 -2.395 0.257
H -3.563 -2.329 0.014
H -3.322 -2.455 -2.362
H -1.839 -3.310 -1.912
H -0.752 -2.570 -3.755
H 0.713 0.944 -4.173

**CC[C@@H]1CCNC[C@H]1S(C)(=O)=O, C8H17NO2S**

Vibrational wavenumbers, cm⁻¹: 43, 82, 120, 144, 174, 208, 239, 243, 255, 280, 301, 340, 367, 376, 414, 454, 491, 509, 549, 590, 753, 774, 790, 804, 846, 896, 910, 955, 964, 978, 1001, 1023, 1039, 1060, 1086, 1130, 1150, 1162, 1171, 1193, 1200, 1240, 1264, 1280, 1311, 1329, 1344, 1350, 1357, 1367, 1377, 1396, 1402, 1423, 1433, 1461, 1468, 1485, 1490, 1500, 1508, 1509, 1518, 1520, 2946, 2959, 3023, 3037, 3041, 3046, 3061, 3072, 3088, 3094, 3096, 3098, 3116, 3130, 3163, 3181, 3539
Zero-point energy: 670 kJ/mol
Entropy at 298.15 K (vibrations below 60 cm^-1 counted as 60): 458.8 J/(mol K)
Rotational constants (GHz): 1.101, 0.736, 0.526

29
CC[C@@H]1CCNC[C@H]1S(C)(=O)=O
C 1.851 -0.459 2.084
C 1.910 -0.864 0.616
C 0.984 -0.076 -0.319
C 1.452 1.375 -0.462
C 0.572 2.164 -1.412
N -0.798 2.120 -0.918
C -1.314 0.761 -0.920
C -0.505 -0.077 0.073
S -1.123 -1.760 0.119
C -2.879 -1.606 0.278
O -0.850 -2.372 -1.151
O -0.660 -2.386 1.326
H 2.613 -0.993 2.649
H 2.028 0.607 2.223
H 0.887 -0.714 2.521
H 1.694 -1.928 0.533
H 2.927 -0.722 0.241
H 1.039 -0.542 -1.309
H 2.482 1.372 -0.823
H 1.441 1.869 0.511
H 0.893 3.203 -1.456
H 0.657 1.740 -2.424
H -1.396 2.707 -1.484
H -2.361 0.802 -0.624
H -1.253 0.281 -1.907
H -0.642 0.318 1.082
H -3.223 -2.621 0.464
H -3.113 -0.973 1.131
H -3.311 -1.224 -0.641

**CC[C@@H]1CCNC[C@H]1SCc1cnsn1, C10H17N3S2**

Vibrational wavenumbers, cm⁻¹: 26, 36, 50, 69, 88, 98, 139, 202, 205, 232, 258, 308, 333, 342, 353, 389, 421, 463, 476, 530, 573, 602, 691, 739, 751, 763, 773, 791, 808, 835, 843, 879, 895, 906, 911, 962, 989, 1003, 1009, 1041, 1049, 1082, 1116, 1137, 1143, 1171, 1181, 1200, 1237, 1242, 1259, 1271, 1289, 1315, 1333, 1348, 1360, 1363, 1371, 1386, 1395, 1398, 1401, 1418, 1465, 1477, 1482, 1496, 1498, 1500, 1508, 1517, 1533, 2984, 3005, 3018, 3025, 3026, 3036, 3037, 3069, 3075, 3081, 3089, 3095, 3110, 3119, 3131, 3221, 3503
Zero-point energy: 708 kJ/mol
Entropy at 298.15 K (vibrations below 60 cm^-1 counted as 60): 521.0 J/(mol K)
Rotational constants (GHz): 0.826, 0.298, 0.251

32
CC[C@@H]1CCNC[C@H]1SCc1cnsn1
C -3.028 -2.107 -0.902
C -1.757 -1.282 -1.058
C -1.152 -0.824 0.267
C -2.096 0.132 1.004
C -1.477 0.700 2.274
N -0.195 1.354 2.050
C 0.735 0.458 1.383
C 0.206 -0.137 0.072
S 1.438 -1.305 -0.599
C 2.211 -0.262 -1.870
C 2.819 0.966 -1.286
C 4.016 1.020 -0.517
N 4.306 2.220 -0.054
S 3.122 3.217 -0.562
N 2.219 2.141 -1.390
H -3.841 -1.529 -0.466
H -3.370 -2.475 -1.868
H -2.850 -2.971 -0.261
H -1.014 -1.869 -1.599
H -1.963 -0.396 -1.667
H -0.993 -1.705 0.903
H -2.350 0.959 0.330
H -3.029 -0.380 1.245
H -1.309 -0.108 2.992
H -2.155 1.412 2.745
H -0.330 2.184 1.485
H 0.963 -0.364 2.067
H 1.671 0.988 1.201
H 0.094 0.662 -0.668
H 1.476 0.010 -2.624
H 2.972 -0.891 -2.329
H 4.660 0.182 -0.296

**CC[C@@H]1CCO[C@H](C(C)(C)CC)N[C@@H]2OCNC[C@@H]12, C15H30N2O2**

Vibrational wavenumbers, cm⁻¹: 31, 35, 84, 98, 108, 117, 139, 174, 186, 201, 208, 222, 230, 246, 252, 274, 292, 306, 321, 338, 353, 362, 379, 391, 423, 433, 454, 472, 503, 514, 532, 568, 612, 622, 673, 760, 781, 788, 803, 815, 826, 850, 881, 897, 924, 947, 955, 964, 998, 1005, 1013, 1018, 1032, 1035, 1052, 1059, 1062, 1078, 1086, 1097, 1112, 1131, 1158, 1160, 1173, 1188, 1200, 1211, 1220, 1244, 1254, 1260, 1271, 1276, 1300, 1307, 1325, 1330, 1335, 1347, 1366, 1369, 1373, 1376, 1386, 1396, 1401, 1407, 1411, 1415, 1418, 1419, 1423, 1432, 1441, 1476, 1482, 1488, 1489, 1494, 1501, 1504, 1507, 1508, 1509, 1510, 1513, 1515, 1520, 1523, 1528, 2940, 2980, 2997, 3009, 3013, 3016, 3016, 3026, 3033, 3034, 3036, 3038, 3041, 3047, 3053, 3070, 3082, 3106, 3107, 3108, 3111, 3113, 3113, 3117, 3119, 3121, 3134, 3135, 3521, 3554
Zero-point energy: 1182 kJ/mol
Entropy at 298.15 K (vibrations below 60 cm^-1 counted as 60): 587.1 J/(mol K)
Rotational constants (GHz): 0.547, 0.279, 0.207

49
CC[C@@H]1CCO[C@H](C(C)(C)CC)N[C@@H]2OCNC[C@@H]12
C 0.972 -2.682 3.344
C 0.438 -3.167 2.002
C 0.178 -2.046 0.984
C 1.513 -1.398 0.565
C 1.681 -1.234 -0.942
O 0.588 -0.672 -1.657
C 0.166 0.656 -1.412
C 1.105 1.781 -1.892
C 2.365 1.952 -1.037
C 1.508 1.483 -3.334
C 0.346 3.126 -1.829
C -1.052 3.168 -2.437
N -0.174 0.810 -0.018
C -1.268 -0.034 0.411
O -2.283 0.844 0.876
C -3.438 0.128 1.297
N -3.192 -0.786 2.369
C -2.123 -1.717 2.018
C -0.855 -1.028 1.498
H 1.215 -3.525 3.990
H 1.878 -2.089 3.218
H 0.244 -2.064 3.868
H 1.161 -3.855 1.556
H -0.471 -3.751 2.159
H -0.256 -2.518 0.095
H 1.655 -0.447 1.073
H 2.335 -2.052 0.872
H 1.776 -2.226 -1.386
H 2.605 -0.695 -1.154
H -0.726 0.704 -2.051
H 2.823 2.916 -1.265
H 2.129 1.931 0.027
H 3.110 1.186 -1.240
H 2.059 0.546 -3.395
H 0.639 1.395 -3.987
H 2.143 2.284 -3.716
H 0.293 3.458 -0.788
H 0.978 3.860 -2.335
H -1.771 2.603 -1.844
H -1.406 4.197 -2.482
H -1.064 2.773 -3.452
H -0.417 1.767 0.197
H -1.655 -0.604 -0.450
H -4.161 0.880 1.601
H -3.830 -0.440 0.446
H -2.933 -0.265 3.198
H -1.908 -2.331 2.890
H -2.509 -2.387 1.242
H -0.413 -0.437 2.307

**CC[C@@H]1CCO[C@H](C(C)(C)CC)N[C@@H]2OCNC[C@H]12, C15H30N2O2**

Vibrational wavenumbers, cm⁻¹: 24, 40, 75, 80, 97, 112, 135, 154, 183, 204, 209, 220, 246, 251, 256, 266, 271, 290, 306, 317, 335, 354, 369, 407, 415, 446, 458, 488, 502, 522, 540, 591, 606, 650, 711, 765, 773, 782, 789, 812, 826, 867, 889, 896, 919, 935, 954, 957, 978, 981, 1005, 1014, 1030, 1038, 1044, 1055, 1071, 1081, 1085, 1089, 1104, 1135, 1146, 1167, 1176, 1186, 1194, 1209, 1222, 1250, 1256, 1264, 1272, 1287, 1302, 1320, 1332, 1337, 1347, 1351, 1361, 1367, 1371, 1379, 1388, 1392, 1403, 1406, 1412, 1416, 1418, 1419, 1423, 1427, 1437, 1480, 1484, 1487, 1492, 1494, 1495, 1498, 1503, 1506, 1508, 1510, 1513, 1517, 1519, 1520, 1524, 2963, 2977, 2998, 3009, 3018, 3024, 3024, 3026, 3033, 3036, 3040, 3042, 3045, 3053, 3059, 3083, 3084, 3094, 3101, 3104, 3106, 3108, 3113, 3118, 3120, 3121, 3128, 3138, 3513, 3556
Zero-point energy: 1181 kJ/mol
Entropy at 298.15 K (vibrations below 60 cm^-1 counted as 60): 592.9 J/(mol K)
Rotational constants (GHz): 0.496, 0.286, 0.215

49
CC[C@@H]1CCO[C@H](C(C)(C)CC)N[C@@H]2OCNC[C@H]12
C -1.687 3.365 -2.751
C -1.018 3.346 -1.382
C -0.687 1.947 -0.844
C -1.948 1.080 -0.793
C -1.718 -0.353 -0.336
O -0.579 -0.884 -0.998
C 0.578 -1.157 -0.217
C 0.660 -2.653 0.146
C 2.013 -2.947 0.801
C -0.466 -3.049 1.100
C 0.506 -3.493 -1.133
C 1.543 -3.258 -2.225
N 0.651 -0.326 0.961
C 1.151 1.033 0.768
O 1.871 1.396 1.933
C 1.026 1.588 3.076
N 0.015 2.586 2.903
C -0.796 2.285 1.723
C 0.077 2.095 0.484
H -1.130 2.752 -3.462
H -2.707 2.988 -2.715
H -1.726 4.380 -3.144
H -1.650 3.873 -0.660
H -0.084 3.911 -1.441
H -0.008 1.478 -1.565
H -2.704 1.543 -0.151
H -2.369 1.049 -1.798
H -1.586 -0.408 0.741
H -2.575 -0.972 -0.609
H 1.408 -0.930 -0.900
H 2.186 -4.024 0.832
H 2.055 -2.590 1.831
H 2.838 -2.490 0.254
H -1.439 -2.916 0.629
H -0.366 -4.102 1.368
H -0.445 -2.462 2.018
H 0.536 -4.543 -0.830
H -0.488 -3.309 -1.541
H 1.386 -3.956 -3.045
H 2.560 -3.405 -1.861
H 1.471 -2.252 -2.637
H 1.272 -0.762 1.628
H 1.887 1.057 -0.046
H 1.701 1.872 3.878
H 0.532 0.646 3.324
H 0.457 3.489 2.787
H -1.361 1.377 1.937
H -1.514 3.091 1.575
H 0.670 3.013 0.387

**CC[C@@H]1CCO[C@@H](P(C)C)S1, C8H17OPS**

Vibrational wavenumbers, cm⁻¹: 51, 61, 89, 126, 158, 173, 189, 192, 216, 232, 258, 274, 283, 318, 377, 415, 445, 472, 564, 642, 690, 721, 733, 790, 804, 831, 864, 885, 887, 926, 964, 967, 989, 1028, 1062, 1081, 1122, 1127, 1176, 1182, 1217, 1264, 1291, 1314, 1320, 1328, 1335, 1345, 1380, 1400, 1417, 1422, 1465, 1466, 1468, 1474, 1481, 1490, 1504, 1506, 1511, 3007, 3021, 3023, 3025, 3027, 3034, 3040, 3052, 3067, 3083, 3112, 3112, 3113, 3115, 3122, 3133, 3139
Zero-point energy: 634 kJ/mol
Entropy at 298.15 K (vibrations below 60 cm^-1 counted as 60): 482.7 J/(mol K)
Rotational constants (GHz): 1.299, 0.592, 0.476

28
CC[C@@H]1CCO[C@@H](P(C)C)S1
C 2.510 -2.422 0.937
C 1.955 -1.306 1.809
C 1.027 -0.351 1.072
C 0.589 0.811 1.950
C -0.330 1.780 1.229
O -1.549 1.179 0.806
C -1.389 0.141 -0.127
P -0.682 0.724 -1.761
C -1.997 1.940 -2.171
C -1.257 -0.692 -2.775
S -0.444 -1.272 0.520
H 1.715 -3.059 0.553
H 3.200 -3.048 1.501
H 3.049 -2.012 0.082
H 1.421 -1.724 2.666
H 2.779 -0.710 2.212
H 1.532 0.035 0.182
H 0.090 0.424 2.841
H 1.477 1.365 2.272
H -0.630 2.590 1.889
H 0.192 2.211 0.367
H -2.392 -0.253 -0.306
H -1.876 2.259 -3.206
H -2.994 1.515 -2.043
H -1.903 2.814 -1.530
H -0.691 -1.582 -2.509
H -2.322 -0.887 -2.633
H -1.077 -0.470 -3.827